Calculated positions (Å), relaxed molecules. Atoms in no particular order

Positions:
H1 -0.867 1.303 1.052
C2 3.209 0.308 -1.513
C3 -1.866 0.052 -1.370
H4 -3.363 -1.492 -1.196
O5 -0.987 -0.127 3.622
C6 4.569 0.548 -1.901
H7 1.767 -0.174 3.308
S8 -0.320 -0.515 2.412
O9 -0.136 -1.906 2.109
H10 3.482 -1.809 -1.283
H11 1.140 1.329 2.586
H12 -4.002 0.065 -1.662
H13 -1.563 -0.339 -2.342
C14 0.999 1.140 -1.050
H15 1.141 -2.206 -0.581
C16 2.311 1.375 -1.431
C17 -1.205 0.261 1.030
C18 -3.592 -0.126 0.418
C19 0.561 -0.151 -0.742
C20 -2.677 0.195 1.334
N21 5.667 0.744 -2.212
C22 -0.859 -0.405 -0.310
H23 -0.981 -1.481 -0.164
C24 1.269 0.260 2.445
H25 -1.852 1.142 -1.441
H26 -4.631 -0.171 0.720
C27 2.783 -0.988 -1.218
H28 2.647 2.374 -1.665
C29 -3.269 -0.418 -1.015
C30 1.467 -1.208 -0.835
H31 0.312 1.974 -0.990
H32 1.819 0.037 1.535
H33 -2.968 0.414 2.352

Bonds of each atom but hydrogen, with their lengths:
C2: C6 1.434, C16 1.397, C27 1.396
C3: H13 1.091, C22 1.532, H25 1.092, C29 1.522
O5: S8 1.435
C6: C2 1.434, N21 1.158
S8: O5 1.435, O9 1.435, C17 1.815, C24 1.768
O9: S8 1.435
C14: C16 1.386, C19 1.398, H31 1.082
C16: C2 1.397, C14 1.386, H28 1.080
C17: H1 1.096, S8 1.815, C20 1.505, C22 1.536
C18: C20 1.334, H26 1.083, C29 1.498
C19: C14 1.398, C22 1.506, C30 1.395
C20: C17 1.505, C18 1.334, H33 1.081
N21: C6 1.158
C22: C3 1.532, C17 1.536, C19 1.506, H23 1.093
C24: H7 1.087, S8 1.768, H11 1.086, H32 1.086
C27: C2 1.396, H10 1.080, C30 1.388
C29: C3 1.522, H4 1.093, H12 1.090, C18 1.498
C30: H15 1.080, C19 1.395, C27 1.388

Double bonds: O5=S8, S8=O9, C18=C20
Triple bond: C6#N21
Aromatic bonds: C2:C16, C2:C27, C14:C16, C14:C19, C19:C30, C27:C30

SMILES: CS(=O)(=O)[C@@H]1C=CCC[C@H]1c1ccc(C#N)cc1

Atoms in the order of the SMILES: C24, S8, O9, O5, C17, C20, C18, C29, C3, C22, C19, C30, C27, C2, C6, N21, C16, C14


Positions:
H1 -0.752 -2.886 1.293
C2 -2.127 0.421 0.263
C3 0.822 -0.388 0.525
C4 2.734 0.858 -1.069
H5 0.768 1.459 1.619
C6 -1.616 -0.943 0.639
C7 -3.559 0.399 -0.239
H8 2.459 2.571 0.195
H9 -4.234 0.018 0.524
C10 2.362 -0.463 -1.328
H11 -2.012 1.075 1.131
H12 -1.448 0.821 -0.494
H13 1.128 -2.107 -0.713
H14 -0.355 -0.507 2.296
C15 2.158 1.553 -0.006
O16 -2.229 -1.964 0.414
N17 4.500 2.025 -2.565
H18 2.823 -0.996 -2.148
H19 -3.651 -0.247 -1.109
O20 0.033 -2.396 1.583
C21 3.713 1.502 -1.896
C22 -0.259 -1.051 1.347
C23 1.207 0.925 0.787
H24 -3.878 1.401 -0.516
C25 1.410 -1.080 -0.531

Bonds of each atom but hydrogen, with their lengths:
C2: C6 1.504, C7 1.518, H11 1.093, H12 1.093
C3: C22 1.511, C23 1.393, C25 1.393
C4: C10 1.397, C15 1.395, C21 1.434
C6: C2 1.504, O16 1.212, C22 1.534
C7: C2 1.518, H9 1.088, H19 1.088, H24 1.087
C10: C4 1.397, H18 1.081, C25 1.386
C15: C4 1.395, H8 1.080, C23 1.388
O16: C6 1.212
N17: C21 1.158
O20: H1 0.970, C22 1.396
C21: C4 1.434, N17 1.158
C22: C3 1.511, C6 1.534, H14 1.098, O20 1.396
C23: C3 1.393, H5 1.082, C15 1.388
C25: C3 1.393, C10 1.386, H13 1.080

Double bond: C6=O16
Triple bond: N17#C21
Aromatic bonds: C3:C23, C3:C25, C4:C10, C4:C15, C10:C25, C15:C23

SMILES: CCC(=O)[C@@H](O)c1ccc(C#N)cc1

Atoms in the order of the SMILES: C7, C2, C6, O16, C22, O20, C3, C23, C15, C4, C21, N17, C10, C25